Tautomeric equilibria (computed, isolated molecules, 298.15 K, ±0.2 to 0.7 kcal/mol)

tautomer A,tautomer B,ΔH (A to B) (kcal/mol),ΔG (A to B) (kcal/mol)
[N-]=[N+]=NC(=O)COC(F)(F)F,[N-]=[N+]=NC(O)=COC(F)(F)F,18.6,18.2
CC(=O)NC(C)Br,CC(O)=NC(C)Br,12.1,12.6
CC(=O)NC(C)Br,C=C(O)NC(C)Br,22.0,23.0
CC(=O)C1CCCC(Br)N1,C=C(O)C1CCCC(Br)N1,12.1,12.6
CC(=O)C1CCCC(Br)N1,CC(O)=C1CCCC(Br)N1,11.9,11.5
CCC(N)=O,CC=C(N)O,23.9,24.0
CCC(N)=O,CCC(=N)O,11.6,12.5
COC(=O)C(O)C(=O)OCc1ccccc1,COC(O)=C(O)C(=O)OCc1ccccc1,15.0,15.3
COC(=O)C(O)C(=O)OCc1ccccc1,COC(=O)C(=O)C(O)OCc1ccccc1,18.7,18.5
COC(=O)C(O)C(=O)OCc1ccccc1,COC(O)C(=O)C(=O)OCc1ccccc1,19.2,18.9
COC(=O)C(O)C(=O)OCc1ccccc1,COC(=O)C(O)=C(O)OCc1ccccc1,14.7,15.4
N#CCNC(=O)C(N)CO,N#CCNC(O)C(N)=CO,24.7,24.1
N#CCNC(=O)C(N)CO,N#CCNC(O)C(=N)CO,21.5,21.2
N#CCNC(=O)C(N)CO,N#CCNC(O)C(N)C=O,17.5,17.5
N#CCNC(=O)C(N)CO,N#CCNC(O)=C(N)CO,24.5,24.4
O=c1cc(C2CCC2)cc[nH]1,Oc1cc(C2CCC2)ccn1,-0.3,0.0
CC(CN)CCC(=O)O,CC(CN)CC=C(O)O,17.9,18.1